# Reaction enthalpies from bond strengths (computed, isolated molecules, 298.15 K, bond dissociation enthalpies in kJ/mol, from a machine-learned potential, ±2 kJ/mol)

Cc1nccc(CN)n1 + BrBr → NCc1ccnc(Br)n1 + CBr: ΔH 0.9 kJ/mol
  broken: C-C in Cc1nccc(CN)n1 427.5, Br-Br in BrBr 192.5
  formed: C-Br in NCc1ccnc(Br)n1 325.6, C-Br in CBr 293.5

CSCN(C=O)CCl + F → CF + O=CN(CS)CCl: ΔH 57.4 kJ/mol
  broken: C-S in CSCN(C=O)CCl 315.9, F-H in F 570.3
  formed: C-F in CF 461.5, S-H in O=CN(CS)CCl 367.3

FC(F)C=CC1CCC1 + N → NF + FCC=CC1CCC1: ΔH 246.1 kJ/mol
  broken: F-C in FC(F)C=CC1CCC1 441.3, N-H in N 448.6
  formed: F-N in NF 291.8, C-H in FCC=CC1CCC1 352.0

CSCNCC(C)(C)C + C → CSC + CNCC(C)(C)C: ΔH 27.6 kJ/mol
  broken: S-C in CSCNCC(C)(C)C 280.2, C-H in C 438.0
  formed: S-C in CSC 304.5, C-H in CNCC(C)(C)C 386.1